Reaction energies, computed (gas phase, 298.15 K, machine-learned potential, ±0.7 kcal/mol):

reaction: type, reaction enthalpy (kcal/mol), Gibbs energy of reaction (kcal/mol)
C[Si](C)(C)C(O)C=CC=O + O → C[Si](C)(C)C(O)C(O)CC=O: addition of water to the C=C bond, -8.8, 3.2
C[Si](C)(C)C(O)C=CC=O + C → C=CC=O + CC(O)[Si](C)(C)C: exchange of groups with methane, 8.5, 6.2
C[Si](C)(C)C(O)C=CC=O + Cl → C[Si](C)(C)C(O)C(Cl)CC=O: addition of hydrogen chloride to the C=C bond, -9.8, 1.6
C[Si](C)(C)C(O)C=CC=O + CN → CN=CC=CC(O)[Si](C)(C)C + O: imine formation with methylamine, -4.3, -3.0
C[Si](C)(C)C(O)C=CC=O + O → C[Si](C)(C)C(O)CC(O)C=O: addition of water to the C=C bond, -7.0, 4.7
C[Si](C)(C)C(O)C=CC=O + C#N → C[Si](C)(C)C(O)C=CC(O)C#N: addition of hydrogen cyanide to the carbonyl group, -9.0, 2.1
C[Si](C)(C)C(O)C=CC=O + [H][H] → C[Si](C)(C)C(O)CCC=O: hydrogenation of the C=C bond, -24.0, -14.9
C[Si](C)(C)C(O)C=CC=O + O → C[Si](C)(C)C(O)C=CC(O)O: hydration of the carbonyl group, -3.1, 9.8
Cc1ccc(C(=O)C=CCO)cc1 + C#N → Cc1ccc(C(O)(C#N)C=CCO)cc1: addition of hydrogen cyanide to the carbonyl group, -5.5, 4.7
Cc1ccc(C(=O)C=CCO)cc1 + C → CC=CC(=O)c1ccc(C)cc1 + CO: exchange of groups with methane, 4.7, 1.6
Cc1ccc(C(=O)C=CCO)cc1 + Cl → Cc1ccc(C(=O)CC(Cl)CO)cc1: addition of hydrogen chloride to the C=C bond, -16.4, -5.2
Cc1ccc(C(=O)C=CCO)cc1 + ClCl → Cc1ccc(C(=O)C=CCO)cc1Cl + Cl: chlorination of the aromatic ring, -29.6, -28.4
Cc1ccc(C(=O)C=CCO)cc1 + Br → Cc1ccc(C(=O)CC(Br)CO)cc1: addition of hydrogen bromide to the C=C bond, -18.3, -6.9
Cc1ccc(C(=O)C=CCO)cc1 + C → C=CCO + CC(=O)c1ccc(C)cc1: exchange of groups with methane, 5.0, 1.7
Cc1ccc(C(=O)C=CCO)cc1 + O → Cc1ccc(C(=O)CC(O)CO)cc1: addition of water to the C=C bond, -14.8, -3.4
Cc1ccc(C(=O)C=CCO)cc1 + O[N+](=O)[O-] → Cc1ccc(C(=O)C=CCO)cc1[N+](=O)[O-] + O: nitration of the aromatic ring with nitric acid, -27.6, -25.2
Cc1ccc(C(O)C=CC=O)cc1 + Cl → Cc1ccc(C(O)C(Cl)CC=O)cc1: addition of hydrogen chloride to the C=C bond, -13.5, -2.3
Cc1ccc(C(O)C=CC=O)cc1 + O → Cc1ccc(C(O)C(O)CC=O)cc1: addition of water to the C=C bond, -10.4, 1.6
Cc1ccc(C(O)C=CC=O)cc1 + OO → Cc1ccc(C(O)C=CC(=O)O)cc1 + O: oxidation of the C(=O)-H group with hydrogen peroxide, -87.0, -85.5
Cc1ccc(C(O)C=CC=O)cc1 + O[N+](=O)[O-] → Cc1ccc(C(O)C=CC=O)cc1[N+](=O)[O-] + O: nitration of the aromatic ring with nitric acid, -27.5, -25.1
Cc1ccc(C(O)C=CC=O)cc1 + Br → Cc1ccc(C(O)CC(Br)C=O)cc1: addition of hydrogen bromide to the C=C bond, -14.5, -3.5
Cc1ccc(C(O)C=CC=O)cc1 + ClCl → Cc1ccc(C(O)(Cl)C=CC=O)cc1 + Cl: chlorination of a saturated carbon, -31.3, -30.3
Cc1ccc(C(O)C=CC=O)cc1 + ClCl → Cc1ccc(C(O)C=CC=O)c(Cl)c1 + Cl: chlorination of the aromatic ring, -28.3, -27.3
Cc1ccc(C(O)C=CC=O)cc1 + ClCl → O=CC=CC(O)c1ccc(CCl)cc1 + Cl: chlorination of a saturated carbon, -26.9, -25.7
N#CC(=O)C=CC(O)C(F)F + O → N#CC(=O)C(O)CC(O)C(F)F: addition of water to the C=C bond, -9.6, 2.2
N#CC(=O)C=CC(O)C(F)F + C → C=CC(=O)C#N + CC(O)C(F)F: exchange of groups with methane, 2.7, 0.6
N#CC(=O)C=CC(O)C(F)F + O → N#CC(=O)CC(O)C(O)C(F)F: addition of water to the C=C bond, -9.9, 1.9
N#CC(=O)C=CC(O)C(F)F + ClCl → N#CC(=O)C=CC(O)C(F)(F)Cl + Cl: chlorination of a saturated carbon, -27.0, -26.1
N#CC(=O)C=CC(O)C(F)F + CO → COC(O)(C#N)C=CC(O)C(F)F: addition of methanol to the carbonyl group, -7.6, 5.3
N#CC(=O)C=CC(O)C(F)F + NO → N#CC(C=CC(O)C(F)F)=NO + O: oxime formation, -15.4, -13.7
N#CC(=O)C=CC(O)C(F)F + C#N → N#CC(O)(C#N)C=CC(O)C(F)F: addition of hydrogen cyanide to the carbonyl group, -3.6, 7.4
N#CC(=O)C=CC(O)C(F)F + O → N#CC(O)(O)C=CC(O)C(F)F: hydration of the carbonyl group, -1.5, 10.2
N#CC(=O)C=CC(O)CF + ClCl → N#CC(=O)C=CC(O)C(F)Cl + Cl: chlorination of a saturated carbon, -28.5, -27.7
N#CC(=O)C=CC(O)CF + O → N#CC(=O)CC(O)C(O)CF: addition of water to the C=C bond, -9.0, 2.4
N#CC(=O)C=CC(O)CF → N#CC(=O)C=CC(=O)CF + [H][H]: loss of hydrogen from the alcohol, 20.1, 10.8
N#CC(=O)C=CC(O)CF + Br → N#CC(=O)CC(Br)C(O)CF: addition of hydrogen bromide to the C=C bond, -13.7, -2.4
N#CC(=O)C=CC(O)CF → N#CC(=O)C=CC=CF + O: loss of water, 6.2, -5.1
N#CC(=O)C=CC(O)CF + Cl → N#CC(=O)C(Cl)CC(O)CF: addition of hydrogen chloride to the C=C bond, -9.7, 1.0
N#CC(=O)C=CC(O)CF + Cl → N#CC(=O)CC(Cl)C(O)CF: addition of hydrogen chloride to the C=C bond, -11.4, -0.6
N#CC(=O)C=CC(O)CF + O → N#CC(O)(O)C=CC(O)CF: hydration of the carbonyl group, -2.2, 9.3
N#CC(=O)C=CCO + O → N#CC(O)(O)C=CCO: hydration of the carbonyl group, -1.4, 10.0
N#CC(=O)C=CCO + C → CC=CC(=O)C#N + CO: exchange of groups with methane, 4.1, 2.1
N#CC(=O)C=CCO + NO → N#CC(C=CCO)=NO + O: oxime formation, -14.3, -12.6
N#CC(=O)C=CCO + Cl → N#CC(=O)C(Cl)CCO: addition of hydrogen chloride to the C=C bond, -9.1, 1.8
N#CC(=O)C=CCO + O → N#CC(=O)CC(O)CO: addition of water to the C=C bond, -10.5, 1.3
N#CC(=O)C=CCO + Cl → N#CC(=O)CC(Cl)CO: addition of hydrogen chloride to the C=C bond, -12.1, -1.1
N#CC(=O)C=CCO + CO → COC(O)(C#N)C=CCO: addition of methanol to the carbonyl group, -5.5, 7.2
N#CC(=O)C=CCO + C#N → N#CC(O)(C#N)C=CCO: addition of hydrogen cyanide to the carbonyl group, -3.0, 7.9
N#CC(O)C=CC=O + OO → N#CC(O)C=CC(=O)O + O: oxidation of the C(=O)-H group with hydrogen peroxide, -87.3, -85.0
N#CC(O)C=CC=O + [H][H] → N#CC(O)CCC=O: hydrogenation of the C=C bond, -32.1, -22.3
N#CC(O)C=CC=O + C → C=O + CC=CC(O)C#N: exchange of groups with methane, 9.4, 8.2
N#CC(O)C=CC=O + O → N#CC(O)C(O)CC=O: addition of water to the C=C bond, -13.6, -1.6
N#CC(O)C=CC=O + C#N → N#CC(O)C=CC(O)C#N: addition of hydrogen cyanide to the carbonyl group, -9.9, 1.2
N#CC(O)C=CC=O + BrBr → N#CC(O)C(Br)C(Br)C=O: addition of bromine to the C=C bond, -23.8, -11.4
N#CC(O)C=CC=O + CO → COC(O)C=CC(O)C#N: addition of methanol to the carbonyl group, -10.2, 2.6
N#CC(O)C=CC=O + [H][H] → N#CC(O)C=CCO: hydrogenation of the C=O bond, -16.6, -8.0
N#CCC(=O)C=CC(O)CO + Br → N#CCC(=O)CC(Br)C(O)CO: addition of hydrogen bromide to the C=C bond, -17.2, -5.0
N#CCC(=O)C=CC(O)CO + CO → COC(O)(C=CC(O)CO)CC#N: addition of methanol to the carbonyl group, -7.7, 6.5
N#CCC(=O)C=CC(O)CO + O → NC(=O)CC(=O)C=CC(O)CO: addition of water to the C≡N bond, -20.8, -8.3
N#CCC(=O)C=CC(O)CO + CN → CN=C(C=CC(O)CO)CC#N + O: imine formation with methylamine, -3.1, -1.7
N#CCC(=O)C=CC(O)CO → N#CCC(=O)C=CC(=O)CO + [H][H]: loss of hydrogen from the alcohol, 16.0, 7.1
N#CCC(=O)C=CC(O)CO + C → CC#N + CC(=O)C=CC(O)CO: exchange of groups with methane, -2.1, -2.7
N#CCC(=O)C=CC(O)CO + Cl → N#CCC(=O)C(Cl)CC(O)CO: addition of hydrogen chloride to the C=C bond, -12.1, -0.3
N#CCC(=O)C=CC(O)CO + [H][H] → N#CCC(O)C=CC(O)CO: hydrogenation of the C=O bond, -15.1, -6.2
N#CCC(=O)C=CCO + NO → N#CCC(C=CCO)=NO + O: oxime formation, -11.9, -10.0
N#CCC(=O)C=CCO + C → CC=CC(=O)CC#N + CO: exchange of groups with methane, 4.4, 2.5
N#CCC(=O)C=CCO + O → N#CCC(=O)C(O)CCO: addition of water to the C=C bond, -12.9, 0.3
N#CCC(=O)C=CCO + O → N#CCC(=O)CC(O)CO: addition of water to the C=C bond, -12.7, -0.9
N#CCC(=O)C=CCO + C → CC=CCO + N#CCC=O: exchange of groups with methane, 11.2, 8.7
N#CCC(=O)C=CCO + [H][H] → N#CCC(=O)CCCO: hydrogenation of the C=C bond, -29.6, -20.3
N#CCC(=O)C=CCO + ClCl → N#CC(Cl)C(=O)C=CCO + Cl: chlorination of a saturated carbon, -21.3, -20.7
N#CCC(=O)C=CCO + O → N#CCC(O)(O)C=CCO: hydration of the carbonyl group, -5.2, 6.5
N#CCC(O)C=CC(=O)CF + CO → COC(O)(C=CC(O)CC#N)CF: addition of methanol to the carbonyl group, -9.0, 3.3
N#CCC(O)C=CC(=O)CF + C#N → N#CCC(O)C=CC(O)(C#N)CF: addition of hydrogen cyanide to the carbonyl group, -10.2, 0.9
N#CCC(O)C=CC(=O)CF + C → CCC#N + O=C(C=CCO)CF: exchange of groups with methane, 5.5, 2.2
N#CCC(O)C=CC(=O)CF + O → NC(=O)CC(O)C=CC(=O)CF: addition of water to the C≡N bond, -20.1, -9.0
N#CCC(O)C=CC(=O)CF + CN → CN=C(C=CC(O)CC#N)CF + O: imine formation with methylamine, -1.7, -1.0
N#CCC(O)C=CC(=O)CF + ClCl → N#CC(Cl)C(O)C=CC(=O)CF + Cl: chlorination of a saturated carbon, -22.4, -21.7
N#CCC(O)C=CC(=O)CF → N#CC=CC=CC(=O)CF + O: loss of water, 5.9, -6.1
N#CCC(O)C=CC(=O)CF + Cl → N#CCC(O)CC(Cl)C(=O)CF: addition of hydrogen chloride to the C=C bond, -13.1, -2.9
N#CCC(O)C=CC=O + Br → N#CCC(O)CC(Br)C=O: addition of hydrogen bromide to the C=C bond, -13.6, -2.0
N#CCC(O)C=CC=O + BrBr → N#CCC(O)C(Br)C(Br)C=O: addition of bromine to the C=C bond, -23.7, -12.0
N#CCC(O)C=CC=O → N#CC=CC=CC=O + O: loss of water, 5.1, -6.0
N#CCC(O)C=CC=O + O → N#CCC(O)C=CC(O)O: hydration of the carbonyl group, -5.6, 7.2
N#CCC(O)C=CC=O + [H][H] → N#CCC(O)C=CCO: hydrogenation of the C=O bond, -15.2, -6.8
N#CCC(O)C=CC=O + Br → N#CCC(O)C(Br)CC=O: addition of hydrogen bromide to the C=C bond, -15.5, -4.3
N#CCC(O)C=CC=O + [H][H] → N#CCC(O)CCC=O: hydrogenation of the C=C bond, -29.0, -19.7
N#CCC(O)C=CC=O + O → NC(=O)CC(O)C=CC=O: addition of water to the C≡N bond, -21.1, -9.6
N#Cc1ccc(C(O)C=CC(=O)CF)cc1 + CO → COC(O)(C=CC(O)c1ccc(C#N)cc1)CF: addition of methanol to the carbonyl group, -8.8, 3.8
N#Cc1ccc(C(O)C=CC(=O)CF)cc1 + O → N#Cc1ccc(C(O)CC(O)C(=O)CF)cc1: addition of water to the C=C bond, -13.2, -1.5
N#Cc1ccc(C(O)C=CC(=O)CF)cc1 + [H][H] → N#Cc1ccc(C(O)C=CC(O)CF)cc1: hydrogenation of the C=O bond, -16.4, -8.0
N#Cc1ccc(C(O)C=CC(=O)CF)cc1 + C → CC=CC(O)c1ccc(C#N)cc1 + O=CCF: exchange of groups with methane, 9.4, 5.9
N#Cc1ccc(C(O)C=CC(=O)CF)cc1 + NO → N#Cc1ccc(C(O)C=CC(CF)=NO)cc1 + O: oxime formation, -12.6, -11.1
N#Cc1ccc(C(O)C=CC(=O)CF)cc1 + O[N+](=O)[O-] → N#Cc1ccc(C(O)C=CC(=O)CF)cc1[N+](=O)[O-] + O: nitration of the aromatic ring with nitric acid, -23.8, -22.0
N#Cc1ccc(C(O)C=CC(=O)CF)cc1 + Br → N#Cc1ccc(C(O)CC(Br)C(=O)CF)cc1: addition of hydrogen bromide to the C=C bond, -15.9, -5.1
N#Cc1ccc(C(O)C=CC(=O)CF)cc1 + C=CC=C → N#Cc1ccc(C(O)C2CC=CCC2C(=O)CF)cc1: Diels-Alder reaction with 1,3-butadiene, -39.7, -24.5